**Calculated geometry and vibrations of O=C(Cc1cc[nH]c1)[C@]12CCN[C@H]1C[C@@H]1CCCC[C@@H]12, C17H24N2O (gas phase, Å, at the energy minimum)**

44
O=C(Cc1cc[nH]c1)[C@]12CCN[C@H]1C[C@@H]1CCCC[C@@H]12
O -1.636 -1.731 -0.207
C -3.607 2.278 -0.271
H -0.215 -0.537 2.452
H 3.759 0.704 1.732
C -4.552 2.347 -1.266
H 0.625 -1.851 1.661
H 0.994 1.136 1.169
C 3.175 -1.209 2.488
C 1.836 -0.783 3.077
H 0.317 -2.071 -1.406
C 1.070 0.097 0.832
C -3.152 0.931 -0.202
H -0.926 0.089 -2.928
H -5.300 0.850 -2.549
C -1.223 -0.612 0.017
H -2.584 -0.143 1.570
H -3.277 3.098 0.344
H 3.047 -1.599 -1.309
H 3.952 -1.189 3.253
C 0.038 1.114 -1.301
H 2.169 -2.331 0.036
H -3.783 -0.814 -1.435
C 3.562 -0.295 1.331
C 0.159 -0.137 -0.403
H -5.129 3.175 -1.635
H -0.852 1.706 -1.098
C 0.057 0.525 -2.698
H 1.111 -1.127 -3.345
C 2.473 -0.192 0.268
H 0.917 1.746 -1.161
H 1.924 0.235 3.471
C 0.744 -0.822 2.013
H 4.491 -0.634 0.868
C -3.836 0.226 -1.165
N -4.682 1.096 -1.800
H 0.299 1.256 -3.468
C 2.246 -1.439 -0.588
H 1.562 -1.425 3.914
C 0.915 -1.166 -1.293
H 2.734 0.619 -0.418
C -2.114 0.386 0.739
H 3.101 -2.244 2.143
H -1.525 1.208 1.146
N 1.118 -0.470 -2.576

Vibrational wavenumbers, cm⁻¹: 27, 35, 42, 71, 109, 116, 133, 155, 197, 222, 238, 285, 303, 312, 315, 353, 361, 396, 445, 469, 488, 513, 558, 570, 599, 625, 626, 642, 655, 664, 711, 756, 784, 797, 811, 835, 848, 855, 872, 885, 905, 908, 923, 928, 938, 950, 966, 976, 978, 1004, 1043, 1051, 1062, 1065, 1079, 1082, 1088, 1096, 1112, 1128, 1132, 1151, 1162, 1165, 1182, 1201, 1215, 1222, 1234, 1253, 1264, 1273, 1287, 1297, 1298, 1311, 1313, 1335, 1342, 1348, 1355, 1361, 1376, 1378, 1390, 1400, 1403, 1407, 1426, 1442, 1477, 1482, 1484, 1487, 1493, 1495, 1500, 1511, 1524, 1525, 1605, 1750, 2962, 3013, 3013, 3018, 3027, 3029, 3036, 3046, 3047, 3057, 3061, 3063, 3070, 3074, 3080, 3088, 3100, 3102, 3124, 3242, 3271, 3274, 3542, 3694
Zero-point energy: 244.8 kcal/mol
Entropy at 298.15 K (vibrations below 60 cm^-1 counted as 60): 551.0 J/(mol K)
Rotational constants (GHz): 0.705, 0.219, 0.193